One bond to hydrogen stretched or pressed: calculated positions (Å) and forces (eV/Å, ±0.009); atoms in the order of the SMILES, hydrogens last

| molecule | bond | relaxed length (Å) | length (Å) | force on H, away from its neighbour (eV/Å) | energy above the relaxed shape (eV) |
| --- | --- | --- | --- | --- | --- |
| N#C[C@](O)(CC(F)(F)F)c1cccs1 | C12–H19 | 1.079 | 1.294 | -4.276 | 0.562 |
| COC(=C=O)CS(C)(=O)=O | C6–H15 | 1.090 | 0.960 | 6.398 | 0.368 |
| CSc1cccc(P(C)(C)=O)c1 | C5–H17 | 1.082 | 1.406 | -4.763 | 1.044 |
| C=C(C)CC(CCO)(OC)OC | C12–H28 | 1.086 | 1.000 | 3.803 | 0.152 |
| O=[N+]([O-])C/C(Cc1ccccc1)=N\O | C9–H20 | 1.081 | 1.297 | -4.178 | 0.552 |
| C#CCc1ccc(C(N)=O)cc1 | C5–H16 | 1.082 | 0.996 | 3.858 | 0.153 |
| CC#C[C@@H]1C=C[C@@H](COC)C=C1 | C7–H19 | 1.096 | 1.424 | -4.148 | 0.934 |

## N#C[C@](O)(CC(F)(F)F)c1cccs1

20
positions, forces
N 2.397 -1.820 -1.036 -0.036 0.012 0.011
C 1.329 -1.505 -0.725 0.055 -0.022 -0.018
C -0.039 -1.154 -0.276 -0.018 0.017 0.003
O -0.681 -2.323 0.209 0.014 0.004 0.011
C -0.916 -0.755 -1.471 -0.003 0.005 0.003
C -0.570 0.544 -2.158 0.027 0.001 -0.011
F -1.276 0.654 -3.289 -0.008 -0.006 -0.007
F 0.724 0.622 -2.484 -0.009 -0.006 0.005
F -0.856 1.613 -1.411 -0.010 0.010 0.017
C 0.059 -0.097 0.791 -0.035 0.006 0.025
C 1.136 0.671 1.132 0.203 0.067 -0.012
C 0.832 1.603 2.160 2.546 2.514 1.528
C -0.465 1.515 2.573 0.099 0.177 0.135
S -1.328 0.305 1.726 0.009 -0.026 -0.018
H -0.225 -2.604 1.009 -0.012 0.002 -0.009
H -0.869 -1.548 -2.215 0.002 -0.002 0.002
H -1.941 -0.677 -1.114 0.008 0.001 -0.002
H 2.102 0.575 0.660 -0.004 -0.004 -0.004
H 1.687 2.435 2.661 -2.825 -2.748 -1.658
H -0.959 2.083 3.343 -0.006 -0.003 -0.003

## COC(=C=O)CS(C)(=O)=O

18
positions, forces
C -2.432 -0.647 -0.029 -0.002 -0.001 -0.005
O -1.990 0.641 0.415 -0.023 0.005 -0.012
C -0.752 1.018 -0.056 -0.019 -0.068 0.056
C -0.669 1.538 -1.273 -0.001 0.005 0.007
O -0.585 1.968 -2.352 -0.003 0.006 -0.022
C 0.429 1.014 0.853 -4.157 -4.237 1.562
S 1.324 -0.536 0.954 -0.141 -0.105 0.026
C 1.969 -0.749 -0.678 -0.010 0.017 -0.005
O 0.389 -1.596 1.199 0.042 0.005 -0.008
O 2.422 -0.324 1.849 0.027 0.026 0.008
H -3.400 -0.803 0.438 0.001 -0.004 0.003
H -1.733 -1.420 0.280 -0.005 0.007 -0.003
H -2.551 -0.654 -1.114 0.003 -0.001 0.003
H 0.107 1.201 1.879 -0.053 -0.080 -0.010
H 1.079 1.679 0.615 4.329 4.431 -1.601
H 2.645 0.070 -0.906 0.009 0.008 -0.003
H 2.513 -1.690 -0.654 0.003 -0.007 0.002
H 1.149 -0.803 -1.388 0.002 -0.006 0.006

## CSc1cccc(P(C)(C)=O)c1

25
positions, forces
C -1.867 -0.570 3.442 -0.005 -0.020 -0.007
S -0.091 -0.627 3.699 0.017 0.000 0.016
C 0.538 -0.354 2.082 -0.065 0.017 -0.080
C 1.930 -0.333 1.943 0.419 -0.015 0.049
C 2.509 -0.124 0.700 4.048 0.053 -0.345
C 1.713 0.069 -0.424 0.351 0.028 -0.152
C 0.325 0.052 -0.293 0.029 -0.026 0.146
P -0.801 0.293 -1.682 -0.041 -0.008 -0.060
C -0.341 -0.967 -2.885 -0.013 0.009 -0.008
C -0.302 1.852 -2.433 0.003 -0.009 0.007
O -2.220 0.246 -1.273 0.042 0.001 0.005
C -0.261 -0.160 0.956 -0.022 0.013 -0.022
H -2.307 -0.734 4.422 0.003 0.001 0.005
H -2.182 0.400 3.066 0.001 0.011 -0.005
H -2.194 -1.359 2.769 0.002 0.005 -0.001
H 2.555 -0.482 2.813 -0.024 0.001 0.001
H 3.910 -0.106 0.583 -4.746 -0.062 0.400
H 2.176 0.231 -1.389 -0.022 -0.004 0.022
H -0.577 -1.945 -2.469 0.004 0.006 -0.002
H 0.720 -0.923 -3.126 0.003 -0.001 0.004
H -0.926 -0.816 -3.792 0.006 -0.003 0.020
H -0.887 2.008 -3.338 -0.001 0.000 0.002
H -0.514 2.656 -1.731 0.003 0.005 0.001
H 0.759 1.857 -2.679 -0.005 0.001 0.001
H -1.341 -0.163 1.011 0.011 -0.003 0.001

## C=C(C)CC(CCO)(OC)OC

30
positions, forces
C 0.899 -0.629 -3.041 -0.005 0.000 0.003
C 1.245 -0.680 -1.752 -0.011 -0.003 -0.018
C 2.617 -0.280 -1.292 0.010 0.005 -0.001
C 0.271 -1.184 -0.721 -0.009 -0.005 -0.009
C -0.224 -0.139 0.285 -0.017 0.001 0.011
C -0.719 1.129 -0.420 0.000 -0.013 -0.003
C -1.860 1.889 0.250 0.003 0.002 0.001
O -3.105 1.234 0.099 0.000 0.035 -0.012
O 0.868 0.081 1.149 0.015 0.009 0.013
C 0.680 1.059 2.155 0.010 0.000 -0.012
O -1.331 -0.639 1.024 0.020 0.057 -0.058
C -1.109 -1.855 1.721 2.747 0.260 -2.319
H 1.597 -0.290 -3.795 -0.007 -0.004 0.004
H -0.086 -0.929 -3.372 0.014 0.008 0.003
H 2.575 0.585 -0.632 -0.005 -0.003 -0.001
H 3.255 -0.049 -2.143 -0.002 -0.001 0.005
H 3.076 -1.085 -0.716 0.001 0.000 -0.002
H -0.611 -1.583 -1.224 0.008 -0.001 0.008
H 0.739 -1.992 -0.154 0.001 0.002 -0.002
H 0.143 1.784 -0.559 0.007 0.010 0.000
H -1.063 0.854 -1.417 0.001 0.000 -0.004
H -1.966 2.855 -0.241 -0.006 0.004 -0.005
H -1.653 2.076 1.305 -0.001 -0.003 0.001
H -2.980 0.362 0.483 0.002 -0.033 0.013
H 0.624 2.064 1.733 0.000 -0.007 0.010
H -0.221 0.864 2.737 -0.005 0.001 0.004
H 1.549 0.996 2.804 -0.006 0.002 -0.008
H -1.864 -1.951 2.369 -2.884 -0.336 2.457
H -1.113 -2.710 1.044 0.063 0.011 -0.036
H -0.166 -1.828 2.264 0.054 0.000 -0.044

## O=[N+]([O-])C/C(Cc1ccccc1)=N\O

24
positions, forces
O 1.069 2.507 -2.154 -0.030 -0.016 0.014
N -0.020 2.110 -1.768 0.024 0.012 -0.039
O -0.948 1.777 -2.487 0.004 0.003 0.014
C -0.232 2.051 -0.288 0.004 0.003 0.009
C 0.949 1.411 0.381 -0.030 0.028 -0.002
C 1.455 0.093 -0.129 0.006 -0.003 0.016
C 0.386 -0.969 -0.020 -0.039 -0.036 -0.012
C 0.032 -1.468 1.235 -0.019 -0.057 0.251
C -0.975 -2.417 1.357 -0.879 -1.299 3.387
C -1.646 -2.872 0.226 -0.133 -0.159 0.164
C -1.302 -2.377 -1.025 0.056 0.040 0.003
C -0.289 -1.429 -1.146 -0.008 0.001 -0.024
N 1.505 1.883 1.430 0.013 0.001 0.019
O 0.917 3.083 1.853 0.014 0.007 0.015
H -1.142 1.478 -0.133 -0.009 -0.005 0.001
H -0.363 3.077 0.040 0.009 -0.006 -0.004
H 2.330 -0.173 0.460 0.006 -0.005 0.003
H 1.768 0.203 -1.168 0.003 -0.003 -0.009
H 0.551 -1.109 2.115 -0.002 0.005 -0.021
H -1.289 -2.878 2.528 1.013 1.486 -3.771
H -2.431 -3.609 0.321 0.010 0.013 -0.009
H -1.818 -2.727 -1.909 -0.004 -0.001 0.025
H -0.027 -1.044 -2.123 0.001 0.003 -0.005
H 1.469 3.326 2.600 -0.013 -0.014 -0.022

## C#CCc1ccc(C(N)=O)cc1

21
positions, forces
C 4.031 1.380 0.186 -0.019 -0.020 -0.002
C 3.408 0.360 0.036 0.011 0.008 0.000
C 2.630 -0.867 -0.142 0.008 0.003 0.004
C 1.144 -0.614 -0.035 -0.096 0.020 -0.061
C 0.489 -0.751 1.187 -1.923 1.034 -2.979
C -0.873 -0.508 1.291 0.024 0.015 -0.101
C -1.599 -0.107 0.172 -0.052 -0.001 0.026
C -3.064 0.135 0.347 0.023 0.040 -0.056
N -3.658 0.922 -0.601 -0.028 -0.045 0.041
O -3.694 -0.355 1.263 -0.020 -0.021 0.041
C -0.950 0.027 -1.053 0.051 -0.007 -0.026
C 0.412 -0.230 -1.155 -0.013 0.007 0.004
H 4.579 2.278 0.321 0.014 0.017 0.001
H 2.862 -1.298 -1.117 0.000 0.001 0.005
H 2.936 -1.594 0.610 0.005 -0.008 0.002
H 1.005 -1.028 1.993 1.997 -1.077 3.120
H -1.394 -0.628 2.229 -0.008 -0.007 0.027
H -3.102 1.559 -1.137 0.030 0.029 -0.033
H -4.608 1.188 -0.409 0.001 0.003 -0.002
H -1.506 0.292 -1.942 -0.002 0.002 0.002
H 0.908 -0.136 -2.112 -0.003 0.005 -0.010

## CC#C[C@@H]1C=C[C@@H](COC)C=C1

26
positions, forces
C 0.162 -4.773 2.447 0.026 -0.011 -0.001
C -0.107 -3.390 2.064 0.000 -0.008 -0.001
C -0.328 -2.248 1.746 -0.008 0.033 -0.006
C -0.594 -0.857 1.347 0.013 -0.023 -0.019
C -1.445 -0.813 0.105 0.053 -0.029 0.093
C -1.106 -0.147 -0.997 0.243 0.018 -0.308
C 0.154 0.650 -1.144 1.529 -1.185 -2.387
C -0.186 2.097 -1.484 0.314 -0.247 -0.386
O 1.003 2.775 -1.821 -0.049 0.052 0.027
C 0.756 4.129 -2.119 0.016 -0.004 -0.002
C 1.020 0.575 0.075 0.143 -0.049 -0.346
C 0.690 -0.088 1.183 -0.054 -0.048 0.012
H -0.499 -5.454 1.915 -0.010 -0.005 -0.006
H 1.189 -5.046 2.210 -0.014 0.008 0.008
H 0.009 -4.915 3.515 0.005 -0.002 0.002
H -1.164 -0.399 2.165 0.000 0.007 -0.010
H -2.368 -1.376 0.137 -0.020 0.012 -0.004
H -1.771 -0.170 -1.853 0.007 0.014 0.021
H 0.887 0.152 -2.259 -2.135 1.473 3.237
H -0.888 2.130 -2.327 -0.010 0.002 0.018
H -0.669 2.576 -0.622 0.003 -0.048 0.062
H 1.704 4.579 -2.396 -0.001 0.002 0.007
H 0.344 4.656 -1.254 -0.009 0.016 0.010
H 0.055 4.226 -2.954 -0.003 0.004 -0.005
H 1.958 1.114 0.033 -0.024 0.002 -0.005
H 1.365 -0.100 2.029 -0.013 0.020 -0.010